## Conformers, computed (isolated molecules, atoms numbered as in the SMILES, hydrogens last, ±0.4 kJ/mol)

### O=[N+]([O-])c1nnc(C[C@H]2NCN[C@H]3CCCCC[C@@H]23)o1

conformer: shape | relative energy (kJ/mol)
1: O1-N2-C4-N5 -180°; N6-C7-C8-C9 -11°; C7-C8-C9-N10 71°; C8 on C9 equatorial; C14 on C13 equatorial; C18 on C19 axial | 0.0
2: O1-N2-C4-N5 0°; N6-C7-C8-C9 -60°; C7-C8-C9-N10 75°; C8 on C9 equatorial; C14 on C13 equatorial; C18 on C19 axial | 1.6
3: O1-N2-C4-N5 180°; N6-C7-C8-C9 -94°; C7-C8-C9-N10 73°; C8 on C9 equatorial; C14 on C13 equatorial; C18 on C19 axial | 1.7
4: O1-N2-C4-N5 180°; N6-C7-C8-C9 -84°; C7-C8-C9-N10 -174°; C8 on C9 equatorial; C14 on C13 equatorial; C18 on C19 axial | 8.1
5: O1-N2-C4-N5 -176°; N6-C7-C8-C9 113°; C7-C8-C9-N10 77°; C8 on C9 equatorial; C14 on C13 equatorial; C18 on C19 axial | 10.7

### O=[N+]([O-])c1nnc(C[C@H]2NCN[C@@H]3CCCCC[C@@H]32)o1

1: O1-N2-C4-N5 -178°; N6-C7-C8-C9 -122°; C7-C8-C9-N10 45°; C8 on C9 axial; C14 on C13 equatorial; C18 on C19 axial | 0.0
2: O1-N2-C4-N5 180°; N6-C7-C8-C9 -122°; C7-C8-C9-N10 50°; C8 on C9 equatorial; C14 on C13 axial; C18 on C19 equatorial | 0.1
3: O1-N2-C4-N5 179°; N6-C7-C8-C9 -112°; C7-C8-C9-N10 -77°; C8 on C9 equatorial; C14 on C13 axial; C18 on C19 equatorial | 2.4
4: O1-N2-C4-N5 1°; N6-C7-C8-C9 120°; C7-C8-C9-N10 176°; C8 on C9 axial; C14 on C13 equatorial; C18 on C19 axial | 3.2
5: O1-N2-C4-N5 178°; N6-C7-C8-C9 74°; C7-C8-C9-N10 -73°; C8 on C9 equatorial; C14 on C13 axial; C18 on C19 equatorial | 3.6

### O=[N+]([O-])c1nnc(CCC(O)O)[nH]1

1: O1-N2-C4-N5 0°; N6-C7-C8-C9 -11°; C7-C8-C9-C10 68°; C8-C9-C10-O11 34°; C9-C10-O11-H19 -174°; hydrogen bond O12-H···N6 1.88 Å | 0.0
2: O1-N2-C4-N5 180°; N6-C7-C8-C9 -128°; C7-C8-C9-C10 -93°; C8-C9-C10-O11 -175°; C9-C10-O11-H19 -55°; hydrogen bond N13-H···O12 1.95 Å | 0.1

### O=[N+]([O-])c1nnc(OC(F)(F)F)c2nsnc12

1: O1-N2-C4-N5 -50°; N6-C7-O8-C9 -1°; C7-O8-C9-F10 -179° | 0.0
2: O1-N2-C4-N5 -52°; N6-C7-O8-C9 -132°; C7-O8-C9-F10 143° | 16.0

### O=[N+]([O-])c1nncc(/C=N/O)c1OC(F)(F)F

1: O1-N2-C4-N5 54°; C7-C8-C9-N10 -4°; C9-N10-O11-H20 180°; C8-C12-O13-C14 -98°; C12-O13-C14-F15 -179° | 0.0
2: O1-N2-C4-N5 56°; C7-C8-C9-N10 9°; C9-N10-O11-H20 -179°; C8-C12-O13-C14 84°; C12-O13-C14-F15 -96° | 5.0
3: O1-N2-C4-N5 121°; C7-C8-C9-N10 178°; C9-N10-O11-H20 179°; C8-C12-O13-C14 97°; C12-O13-C14-F15 -169° | 10.4

### O=[N+]([O-])c1nnccc1S(=O)(=O)[C@H]1CCC[C@H]2[C@H]3COCC[C@@H]3[C@H]21

1: O1-N2-C4-N5 -115°; C8-C9-S10-O11 -11°; C9-S10-C13-C14 176°; S10 on C13 equatorial; C18 on C17 axial; C23 on C24 axial; C17 on C18 equatorial; C24 on C23 equatorial | 0.0
2: O1-N2-C4-N5 -63°; C8-C9-S10-O11 141°; C9-S10-C13-C14 64°; S10 on C13 equatorial; C18 on C17 axial; C23 on C24 axial; C17 on C18 equatorial; C24 on C23 equatorial | 0.5
3: O1-N2-C4-N5 -99°; C8-C9-S10-O11 -32°; C9-S10-C13-C14 65°; S10 on C13 equatorial; C18 on C17 axial; C23 on C24 axial; C17 on C18 equatorial; C24 on C23 equatorial | 9.5
4: O1-N2-C4-N5 -81°; C8-C9-S10-O11 157°; C9-S10-C13-C14 149°; S10 on C13 equatorial; C18 on C17 axial; C23 on C24 axial; C17 on C18 equatorial; C24 on C23 equatorial | 16.6
5: O1-N2-C4-N5 -99°; C8-C9-S10-O11 -31°; C9-S10-C13-C14 65° | 22.5